## Geometry, calculated (gas phase, Å, at the energy minimum)

### COc1nc(OC(C)=O)cs1, C6H7NO3S

Rotational constants (GHz): 2.125, 0.548, 0.438

18
C6H7NO3S
H -0.65 3.33 -1.17
C -1.49 -1.15 0.21
H 3.12 -1.95 -0.91
S -2.83 -0.06 0.20
H -0.53 3.49 0.59
C 1.27 -2.18 0.12
N -0.46 0.92 -0.06
C -1.72 1.24 -0.01
C -0.35 -0.44 0.06
H -1.76 4.43 -0.30
H 3.23 -1.76 0.83
H 3.01 -3.39 0.14
C 2.76 -2.34 0.04
C -1.21 3.50 -0.25
O -2.20 2.48 -0.09
O 0.47 -3.06 0.26
O 0.95 -0.86 0.01
H -1.62 -2.21 0.32

### CS(=O)(=O)c1csc(C(=O)O)n1, C5H5NO4S2

Rotational constants (GHz): 1.529, 0.445, 0.373

17
C5H5NO4S2
H -1.76 0.31 2.19
C 2.84 1.02 -1.01
O 2.35 2.20 -1.38
O -2.33 -1.92 0.62
S -1.93 -0.67 0.06
C 0.56 -1.84 0.22
O -2.46 -0.22 -1.19
N 0.53 0.35 -0.51
O 4.01 0.75 -1.02
C -0.17 -0.73 -0.07
H 0.19 -2.79 0.58
C 1.80 0.05 -0.56
S 2.21 -1.54 -0.08
H 1.39 2.17 -1.30
H -1.76 1.53 0.87
H -3.28 0.71 1.33
C -2.20 0.61 1.25

### CS(=O)(=O)c1nc(-c2ccccc2)cs1, C10H9NO2S2

Rotational constants (GHz): 1.193, 0.255, 0.222

24
C10H9NO2S2
C -0.81 3.76 1.34
C -1.59 -1.34 0.69
H 2.84 -1.60 -1.40
H 0.34 4.08 -0.45
O 0.95 -2.41 -3.30
H -0.82 4.81 1.61
H -1.88 0.75 2.44
N 0.19 -0.80 -0.66
H -2.42 -1.23 1.37
H 0.38 1.69 -1.06
H -1.94 3.13 3.05
H 2.75 -3.07 -0.37
C 2.67 -2.68 -1.38
C -0.74 -0.36 0.24
C -0.76 1.06 0.63
C 0.04 -2.07 -0.88
C -1.44 2.82 2.15
H 3.35 -3.19 -2.05
S 1.06 -2.99 -2.00
C -1.41 1.48 1.80
O 0.72 -4.37 -1.78
C -0.15 3.35 0.18
S -1.22 -2.84 -0.01
C -0.12 2.01 -0.17

### CS(=O)(=O)c1nc(C(=O)O)cs1, C5H5NO4S2

Rotational constants (GHz): 1.501, 0.453, 0.376

17
C5H5NO4S2
C -0.34 -0.04 1.58
H -1.27 -2.87 2.66
C -0.25 1.28 1.93
H -0.54 1.72 2.87
C 0.51 0.73 -0.27
C 0.06 -0.23 -2.81
O 1.13 2.12 -2.32
H 0.47 -0.30 -3.81
N 0.10 -0.35 0.32
O 2.46 0.07 -1.86
H 0.00 -1.20 -2.34
C -0.87 -1.06 2.51
H -0.90 0.27 -2.82
S 0.38 2.19 0.64
O -0.91 -2.29 1.98
S 1.21 0.75 -1.90
O -1.24 -0.80 3.63